Reaction enthalpies from bond strengths, calculated (gas phase, 298.15 K, bond dissociation enthalpies in kcal/mol, ±0.6 kcal/mol)

CC(C)C(Cl)CCc1ccc([N+](=O)[O-])cc1 + Br → O=[N+]([O-])c1ccc(CCBr)cc1 + CC(C)CCl; broken C-C in CC(C)C(Cl)CCc1ccc([N+](=O)[O-])cc1 89.4, Br-H in Br 87.2; formed C-Br in O=[N+]([O-])c1ccc(CCBr)cc1 71.0, C-H in CC(C)CCl 97.9; ΔH 176.6 - 168.9 = 7.7 kcal/mol